# Reaction energies, computed (gas phase, 298.15 K, ±0.5 to 1.2 kcal/mol)

reaction	type	ΔH (kcal/mol)
CP(C)C1=CC([SiH3])C1 + chlorine, ClCl ⇌ CP(C)C1=CC([SiH3])C1Cl + hydrogen chloride, Cl	chlorination of a saturated carbon	-31.1
CP(C)C1=CC([SiH3])C1 + hydrogen chloride, Cl ⇌ CP(C)C1CC([SiH3])C1Cl	addition of hydrogen chloride to the C=C bond	-17.8
CP(C)C1=CC([SiH3])C1 + water, O ⇌ CP(C)C1CC([SiH3])C1O	addition of water to the C=C bond	-12.2
CP(C)C1=CC([SiH3])C1 + water, O ⇌ CP(C)C1(O)CC([SiH3])C1	addition of water to the C=C bond	-12.9
CP(C)C1=CC([SiH3])C1 + hydrogen bromide, Br ⇌ CP(C)C1CC([SiH3])C1Br	addition of hydrogen bromide to the C=C bond	-19.6
CP(C)C1=CC([SiH3])C1 + hydrogen bromide, Br ⇌ CP(C)C1(Br)CC([SiH3])C1	addition of hydrogen bromide to the C=C bond	-20.6
CP(C)C1=CC([SiH3])C1 + chlorine, ClCl ⇌ CP(C)C1=CC([SiH3])(Cl)C1 + hydrogen chloride, Cl	chlorination of a saturated carbon	-31.1
CP(C)C1=CC([SiH3])C1 + hydrogen, [H][H] ⇌ CP(C)C1CC([SiH3])C1	hydrogenation of the C=C bond	-29.1
O=C1C=CC(=O)C(O)=C1 + hydrogen chloride, Cl ⇌ O=C1C=CC(=O)C(O)(Cl)C1	addition of hydrogen chloride to the C=C bond	-4.7
O=C1C=CC(=O)C(O)=C1 + methanol, CO ⇌ COC1(O)C=CC(=O)C=C1O	addition of methanol to the carbonyl group	-2.1
O=C1C=CC(=O)C(O)=C1 + bromine, BrBr ⇌ O=C1C=CC(=O)C(O)(Br)C1Br	addition of bromine to the C=C bond	-14.6
O=C1C=CC(=O)C(O)=C1 + hydrogen bromide, Br ⇌ O=C1C=CC(=O)C(Br)C1O	addition of hydrogen bromide to the C=C bond	-0.8
O=C1C=CC(=O)C(O)=C1 + water, O ⇌ O=C1C=CC(=O)C(O)C1O	addition of water to the C=C bond	3.3
O=C1C=CC(=O)C(O)=C1 + hydrogen, [H][H] ⇌ O=C1C=CC(O)C=C1O	hydrogenation of the C=O bond	-11.0
O=C1C=CC(=O)C(O)=C1 + hydrogen, [H][H] ⇌ O=C1C=CC(=O)C(O)C1	hydrogenation of the C=C bond	-16.5
O=C1C=CC(=O)C(O)=C1 + bromine, BrBr ⇌ O=C1C=C(O)C(=O)C(Br)C1Br	addition of bromine to the C=C bond	-19.0
N#CCC=NC(=O)CCO ⇌ N#CCC=NC(=O)CC=O + hydrogen, [H][H]	loss of hydrogen from the alcohol	20.1
N#CCC=NC(=O)CCO + chlorine, ClCl ⇌ N#CC(Cl)C=NC(=O)CCO + hydrogen chloride, Cl	chlorination of a saturated carbon	-21.1
N#CCC=NC(=O)CCO + chlorine, ClCl ⇌ N#CCC=NC(=O)CC(O)Cl + hydrogen chloride, Cl	chlorination of a saturated carbon	-33.7
N#CCC=NC(=O)CCO ⇌ C=CC(=O)N=CCC#N + water, O	loss of water	9.9
N#CCC=NC(=O)CCO + methane, C ⇌ hydrogen cyanide, C#N + CCC=NC(=O)CCO	exchange of groups with methane	5.1
N#CCC=NC(=O)CCO + methane, C ⇌ CC(=O)N=CCC#N + ethanol, CCO	exchange of groups with methane	4.2
N#CCC=NC(=O)CCO + water, O ⇌ NC(=O)CC=NC(=O)CCO	addition of water to the C≡N bond	-19.8
N#CCC=NC(=O)CCO + hydrogen, [H][H] ⇌ N#CCCNC(=O)CCO	hydrogenation of the C=N bond	-37.4
CCOc1ccc(Cl)c(SC(C)NC(F)F)c1[N+](=O)[O-] + nitric acid, O[N+](=O)[O-] ⇌ CCOc1cc([N+](=O)[O-])c(Cl)c(SC(C)NC(F)F)c1[N+](=O)[O-] + water, O	nitration of the aromatic ring with nitric acid	-22.1
CCOc1ccc(Cl)c(SC(C)NC(F)F)c1[N+](=O)[O-] + nitric acid, O[N+](=O)[O-] ⇌ CCOc1c([N+](=O)[O-])cc(Cl)c(SC(C)NC(F)F)c1[N+](=O)[O-] + water, O	nitration of the aromatic ring with nitric acid	-23.7
CCOc1ccc(Cl)c(SC(C)NC(F)F)c1[N+](=O)[O-] + hydrogen peroxide, OO ⇌ CCOc1ccc(Cl)c(S(=O)C(C)NC(F)F)c1[N+](=O)[O-] + water, O	oxidation of the sulfur atom with hydrogen peroxide	-45.4
CCOc1ccc(Cl)c(SC(C)NC(F)F)c1[N+](=O)[O-] + chlorine, ClCl ⇌ CCOc1c(Cl)cc(Cl)c(SC(C)NC(F)F)c1[N+](=O)[O-] + hydrogen chloride, Cl	chlorination of the aromatic ring	-25.5
CCOc1ccc(Cl)c(SC(C)NC(F)F)c1[N+](=O)[O-] + chlorine, ClCl ⇌ CCOc1cc(Cl)c(Cl)c(SC(C)NC(F)F)c1[N+](=O)[O-] + hydrogen chloride, Cl	chlorination of the aromatic ring	-26.6
CCOc1ccc(Cl)c(SC(C)NC(F)F)c1[N+](=O)[O-] + chlorine, ClCl ⇌ CC(NC(F)F)Sc1c(Cl)ccc(OCCCl)c1[N+](=O)[O-] + hydrogen chloride, Cl	chlorination of a saturated carbon	-27.5
CCOc1ccc(Cl)c(SC(C)NC(F)F)c1[N+](=O)[O-] + 3 hydrogen, [H][H] ⇌ CCOc1ccc(Cl)c(SC(C)NC(F)F)c1N + 2 water, O	reduction of the nitro group with hydrogen	-120.4
CCOc1ccc(Cl)c(SC(C)NC(F)F)c1[N+](=O)[O-] + methane, C ⇌ ethane, CC + COc1ccc(Cl)c(SC(C)NC(F)F)c1[N+](=O)[O-]	exchange of groups with methane	6.7